## Computed geometry (gas phase, Å, at the energy minimum)

### O=C[C@H]1[C@@H]2CCN[C@H]2C[C@H]1C(=O)O, C9H13NO3

Rotational constants (GHz): 1.284, 0.614, 0.470

26
O=C[C@H]1[C@@H]2CCN[C@H]2C[C@H]1C(=O)O C9H13NO3
H 1.77 -0.29 2.23
N 0.17 -0.11 -2.44
H -2.49 -2.60 2.59
H -0.12 1.71 1.08
C -0.43 0.31 -1.18
O -0.33 -1.98 2.21
H -2.52 -0.31 -0.80
C -1.28 -0.11 1.02
H -1.29 -1.57 -0.63
H -2.09 0.54 1.37
C -1.30 -1.36 1.85
O 0.63 0.89 3.40
H 1.65 1.27 -3.17
C 1.54 0.46 -2.44
C 0.74 0.23 -0.22
H 2.25 -0.32 -2.71
H 2.83 0.76 -0.67
H 1.02 -0.83 -0.15
H -0.76 1.36 -1.21
C 0.90 0.38 2.34
C 1.81 0.97 -1.00
O -2.56 -1.77 2.10
C 0.09 0.64 1.08
H 1.64 2.05 -0.93
C -1.50 -0.51 -0.48
H -0.36 0.21 -3.24

### CN(C)c1ccnc(C(=O)C(F)(F)F)n1, C8H8F3N3O

Rotational constants (GHz): 1.432, 0.325, 0.279

23
CN(C)c1ccnc(C(=O)C(F)(F)F)n1 C8H8F3N3O
C -1.71 0.31 -0.18
H -2.45 1.89 1.05
H 1.42 -2.02 -0.96
F 3.17 2.36 3.26
O 2.93 0.57 1.42
H -2.57 -1.92 -1.57
H -1.96 -0.83 -2.82
H 0.52 -3.10 -2.05
N 0.62 -0.14 0.13
N -0.53 -1.44 -1.38
C 0.71 -2.07 -1.78
N -0.44 1.59 1.40
C -1.71 -1.69 -2.19
F 1.59 3.43 2.26
F 1.12 1.96 3.78
H -1.51 -2.54 -2.83
C 0.59 0.84 1.02
C 1.94 2.25 2.77
C -1.59 1.29 0.77
H -2.65 0.11 -0.66
H 1.15 -1.56 -2.65
C 1.91 1.14 1.69
C -0.54 -0.43 -0.48

### C[Si](C)(C)[C@H](c1ccccc1)[C@@H](O)NN, C11H20N2OSi

Rotational constants (GHz): 0.592, 0.479, 0.334

35
C[Si](C)(C)[C@H](c1ccccc1)[C@@H](O)NN C11H20N2OSi
H -2.27 1.95 -1.88
C 2.03 -1.99 2.61
C 0.78 -0.72 0.43
Si -1.80 -0.07 -0.53
H -1.86 -2.46 0.15
H 3.34 2.49 -2.15
O 0.18 2.27 -0.22
C 1.87 -2.67 1.40
H 2.47 0.86 -0.41
H -3.64 0.83 -1.92
C 0.64 1.28 -1.15
H 0.26 1.55 -2.14
C -2.35 -1.86 -0.62
H 1.15 -2.56 -0.61
H 0.51 3.11 -0.56
H 2.94 2.97 -0.64
H 2.51 -2.48 3.44
H -2.21 0.51 -2.91
H -2.10 -2.30 -1.59
H 0.58 0.95 1.76
H 1.68 -0.16 3.66
H 0.26 -0.73 -1.61
N 2.57 2.56 -1.50
C 0.09 -0.08 -0.74
H 2.23 -3.68 1.29
C -2.34 0.65 1.10
C 1.26 -2.03 0.33
H -1.95 0.07 1.94
N 2.08 1.24 -1.26
C 0.94 -0.06 1.65
C -2.55 0.89 -1.94
H -3.43 0.63 1.17
H -2.00 1.67 1.21
C 1.57 -0.69 2.73
H -3.42 -1.94 -0.48

### ClC/C=C/C=C/Oc1ccccc1, C11H11ClO

Rotational constants (GHz): 2.676, 0.177, 0.169

24
ClC/C=C/C=C/Oc1ccccc1 C11H11ClO
C -1.49 -1.18 -3.50
H 0.85 -0.91 4.16
H -2.20 -0.89 -1.55
H -3.51 -1.83 -3.26
O 0.97 1.00 0.02
C 0.84 -0.11 2.17
C 1.87 2.07 1.91
C -0.18 -0.11 -1.70
H 2.01 1.05 5.14
C -1.36 -0.75 -2.23
H 0.68 0.03 -2.35
H 2.14 2.88 1.26
H -0.67 -1.06 -4.19
H 2.67 2.94 3.69
H -3.09 -1.33 -4.91
C 2.16 2.09 3.27
C -2.72 -1.82 -4.01
H 0.36 -0.98 1.74
Cl -2.42 -3.53 -4.48
H -0.94 0.21 0.26
C -0.12 0.32 -0.44
C 1.20 0.97 1.38
C 1.13 -0.07 3.54
C 1.79 1.02 4.09